Molecules relaxed and distorted, calculated positions (Å). Atoms in the order of the SMILES, hydrogens last

COc1ccc(-c2cccc(C(F)F)c2)cc1

0.469 eV higher:
atom x y z
C1 2.185 3.108 3.664
O2 0.915 3.217 3.052
C3 0.614 2.305 2.091
C4 -0.637 2.450 1.489
C5 -1.035 1.573 0.498
C6 -0.205 0.524 0.081
C7 -0.636 -0.408 -0.982
C8 -1.363 0.050 -2.084
C9 -1.763 -0.824 -3.086
C10 -1.439 -2.174 -3.011
C11 -0.770 -2.601 -2.009
C12 -0.396 -4.100 -1.787
F13 -0.385 -4.705 -3.003
F14 0.837 -4.273 -1.239
C15 -0.319 -1.766 -0.913
C16 1.038 0.394 0.693
C17 1.457 1.273 1.691
H18 2.237 3.912 4.391
H19 2.297 2.149 4.175
H20 2.987 3.224 2.933
H21 -1.282 3.253 1.819
H22 -2.014 1.688 0.053
H23 -1.596 1.104 -2.167
H24 -2.314 -0.449 -3.936
H25 -1.738 -2.856 -3.793
H26 -1.106 -4.640 -1.161
H27 0.230 -2.145 -0.062
H28 1.709 -0.393 0.377
H29 2.432 1.145 2.133

Relaxed:
atom x y z
C1 2.185 3.108 3.664
O2 0.915 3.217 3.052
C3 0.614 2.305 2.091
C4 -0.637 2.450 1.489
C5 -1.035 1.573 0.498
C6 -0.205 0.524 0.081
C7 -0.636 -0.408 -0.982
C8 -1.363 0.050 -2.084
C9 -1.763 -0.824 -3.086
C10 -1.439 -2.174 -3.011
C11 -0.711 -2.639 -1.922
C12 -0.396 -4.100 -1.787
F13 -0.385 -4.705 -3.003
F14 0.837 -4.273 -1.239
C15 -0.319 -1.766 -0.913
C16 1.038 0.394 0.693
C17 1.457 1.273 1.691
H18 2.237 3.912 4.391
H19 2.297 2.149 4.175
H20 2.987 3.224 2.933
H21 -1.282 3.253 1.819
H22 -2.014 1.688 0.053
H23 -1.596 1.104 -2.167
H24 -2.314 -0.449 -3.936
H25 -1.738 -2.856 -3.793
H26 -1.106 -4.640 -1.161
H27 0.230 -2.145 -0.062
H28 1.709 -0.393 0.377
H29 2.432 1.145 2.133

CC(=O)OCC(=C=O)c1ccc(C#N)cc1

Relaxed:
atom x y z
C1 2.429 2.281 -2.308
C2 1.603 2.450 -1.072
O3 1.975 2.940 -0.036
O4 0.354 1.969 -1.248
C5 -0.482 2.051 -0.077
C6 -0.154 1.003 0.939
C7 0.590 1.366 1.978
O8 1.221 1.665 2.897
C9 -0.564 -0.398 0.792
C10 -0.473 -1.305 1.858
C11 -0.863 -2.622 1.706
C12 -1.364 -3.064 0.480
C13 -1.777 -4.427 0.321
N14 -2.111 -5.529 0.193
C15 -1.461 -2.174 -0.588
C16 -1.059 -0.855 -0.434
H17 2.572 1.219 -2.499
H18 3.390 2.764 -2.168
H19 1.909 2.704 -3.164
H20 -0.395 3.048 0.348
H21 -1.490 1.902 -0.453
H22 -0.105 -0.972 2.820
H23 -0.792 -3.311 2.535
H24 -1.842 -2.518 -1.539
H25 -1.112 -0.187 -1.281

0.419 eV higher:
atom x y z
C1 2.430 2.308 -2.318
C2 1.620 2.470 -1.089
O3 1.976 2.950 -0.048
O4 0.357 1.990 -1.256
C5 -0.475 2.023 -0.077
C6 -0.181 1.021 0.938
C7 0.586 1.366 1.974
O8 1.213 1.665 2.913
C9 -0.577 -0.399 0.808
C10 -0.499 -1.293 1.875
C11 -0.834 -2.624 1.698
C12 -1.362 -3.075 0.436
C13 -1.791 -4.429 0.349
N14 -2.098 -5.522 0.179
C15 -1.405 -2.199 -0.586
C16 -1.038 -0.901 -0.442
H17 2.584 1.215 -2.490
H18 3.383 2.787 -2.159
H19 1.879 2.687 -3.118
H20 -0.376 3.054 0.363
H21 -1.453 1.919 -0.427
H22 -0.089 -0.964 2.795
H23 -0.786 -3.277 2.539
H24 -1.820 -2.522 -1.500
H25 -1.124 -0.187 -1.284

Cc1cccc(C=[N+]=[N-])c1

Relaxed:
atom x y z
C1 -1.599 -1.923 -0.776
C2 -0.526 -1.082 -0.144
C3 0.449 -1.661 0.666
C4 1.457 -0.880 1.220
C5 1.505 0.485 0.974
C6 0.534 1.086 0.168
C7 0.605 2.517 -0.068
N8 -0.286 3.103 -0.813
N9 -1.088 3.570 -1.473
C10 -0.476 0.288 -0.383
H11 -1.824 -2.794 -0.163
H12 -1.281 -2.281 -1.756
H13 -2.517 -1.354 -0.913
H14 0.417 -2.724 0.866
H15 2.208 -1.335 1.849
H16 2.289 1.089 1.410
H17 1.370 3.155 0.340
H18 -1.239 0.740 -1.006

2.159 eV higher:
atom x y z
C1 -1.636 -1.924 -0.762
C2 -0.470 -1.131 -0.149
C3 0.549 -1.651 0.627
C4 1.544 -0.887 1.227
C5 1.527 0.529 0.951
C6 0.569 1.095 0.083
C7 0.611 2.482 -0.116
N8 -0.332 3.144 -0.862
N9 -1.067 3.568 -1.450
C10 -0.509 0.257 -0.397
H11 -1.808 -2.784 -0.146
H12 -1.211 -2.313 -1.735
H13 -2.461 -1.480 -0.929
H14 0.382 -2.726 0.827
H15 2.158 -1.280 1.860
H16 2.200 1.129 1.404
H17 1.295 3.168 0.395
H18 -1.307 0.756 -1.011

CC(C)/C=C\C=C\S

Relaxed:
atom x y z
C1 1.194 -0.182 2.110
C2 0.858 0.423 0.747
C3 1.882 1.492 0.371
C4 0.824 -0.649 -0.299
C5 -0.218 -1.014 -1.063
C6 -1.550 -0.440 -1.034
C7 -2.530 -0.871 -1.844
S8 -4.171 -0.280 -1.926
H9 1.230 0.593 2.877
H10 0.454 -0.925 2.404
H11 2.170 -0.670 2.078
H12 -0.122 0.898 0.815
H13 2.879 1.054 0.295
H14 1.919 2.275 1.129
H15 1.642 1.950 -0.587
H16 1.762 -1.179 -0.441
H17 -0.070 -1.816 -1.779
H18 -1.758 0.361 -0.335
H19 -2.344 -1.672 -2.550
H20 -4.051 0.647 -0.968

0.233 eV higher:
atom x y z
C1 1.192 -0.165 2.152
C2 0.840 0.420 0.750
C3 1.855 1.522 0.358
C4 0.807 -0.628 -0.300
C5 -0.214 -1.007 -1.074
C6 -1.548 -0.447 -1.024
C7 -2.527 -0.859 -1.839
S8 -4.179 -0.315 -1.892
H9 1.211 0.579 2.857
H10 0.441 -0.918 2.407
H11 2.135 -0.670 2.094
H12 -0.102 0.898 0.809
H13 2.862 1.050 0.316
H14 1.901 2.267 1.137
H15 1.635 1.940 -0.576
H16 1.725 -1.196 -0.480
H17 -0.094 -1.814 -1.777
H18 -1.782 0.364 -0.302
H19 -2.361 -1.661 -2.545
H20 -4.029 0.645 -0.965